A distorted molecule: calculated forces (eV/Å, ±0.009) and positions (Å); atoms in the order of the SMILES, hydrogens last

**CSC[C@H](C)OC(=O)CC(F)(F)F**

Energy above the relaxed shape: 0.527 eV

Forces:
C1 0.006 0.034 -0.014
S2 -0.097 -0.005 -0.136
C3 -2.118 -0.857 -2.439
C4 -0.216 -0.099 -0.252
C5 -0.010 0.011 0.006
O6 0.037 0.019 0.022
C7 -0.002 -0.001 -0.022
O8 0.000 0.006 0.016
C9 0.018 -0.012 0.029
C10 -0.025 -0.016 0.021
F11 0.009 0.008 -0.006
F12 0.001 -0.001 -0.005
F13 0.000 0.013 -0.016
H14 -0.003 0.001 0.013
H15 -0.007 -0.005 -0.004
H16 0.009 0.008 0.001
H17 2.499 0.956 2.861
H18 -0.121 -0.046 -0.128
H19 -0.010 -0.017 0.056
H20 0.025 0.015 -0.001
H21 0.006 -0.006 -0.004
H22 0.007 -0.014 0.019
H23 -0.004 0.001 -0.007
H24 0.000 0.006 -0.007

Positions:
C1 -0.783 -0.325 2.807
S2 -1.717 -0.955 1.402
C3 -2.022 0.580 0.511
C4 -0.790 1.235 -0.094
C5 -1.145 2.452 -0.920
O6 -0.171 0.281 -0.980
C7 0.929 -0.340 -0.529
O8 1.537 -0.050 0.465
C9 1.281 -1.461 -1.475
C10 2.653 -2.040 -1.248
F11 3.611 -1.119 -1.353
F12 2.902 -2.978 -2.176
F13 2.771 -2.625 -0.058
H14 -1.335 0.472 3.302
H15 -0.667 -1.155 3.499
H16 0.201 0.020 2.500
H17 -2.859 0.269 -0.447
H18 -2.518 1.293 1.174
H19 -0.072 1.491 0.681
H20 -0.249 2.903 -1.337
H21 -1.649 3.190 -0.297
H22 -1.811 2.175 -1.737
H23 0.547 -2.256 -1.346
H24 1.217 -1.111 -2.502